## Geometry and vibrations, calculated (isolated molecules, Å, at the energy minimum)

### FC(F)(F)O/C=C\[C@H]1C[C@@H]1Cl, C6H6ClF3O

17
FC(F)(F)O/C=C\[C@H]1C[C@@H]1Cl
F -2.5588 2.5759 -1.3143
C -1.3468 2.1994 -1.7294
F -1.5206 1.5155 -2.8606
F -0.6374 3.2778 -1.9898
O -0.6898 1.4834 -0.7979
C -1.3043 0.2989 -0.4117
C -0.6150 -0.6136 0.2625
C 0.8050 -0.5007 0.6250
C 1.2962 -1.0934 1.9322
C 1.6427 -1.7471 0.6414
Cl 3.2898 -1.6621 0.0553
H -2.3475 0.2042 -0.6681
H -1.1559 -1.4996 0.5674
H 1.3124 0.3935 0.2959
H 2.0820 -0.5592 2.4427
H 0.5762 -1.5903 2.5657
H 1.1718 -2.6826 0.3839

Harmonic vibrations (cm^-1): 14, 32, 80, 83, 184, 191, 244, 330, 372, 434, 449, 521, 565, 623, 635, 706, 732, 752, 845, 906, 915, 927, 956, 987, 1067, 1083, 1108, 1117, 1192, 1210, 1231, 1260, 1278, 1298, 1324, 1372, 1458, 1488, 1738, 3148, 3184, 3199, 3203, 3233, 3248
Zero-point energy: 304.6 kJ/mol
Entropy at 298.15 K (vibrations below 60 cm^-1 counted as 60): 435.5 J/(mol K)
Rotational constants (GHz): 2.062, 0.355, 0.330

### CC(=O)[C@H]1CO[C@H]1C(F)(F)F, C6H7F3O2

18
CC(=O)[C@H]1CO[C@H]1C(F)(F)F
C 0.3354 1.6768 1.5679
C -0.6352 1.0532 0.6023
O -1.4714 1.6995 0.0147
C -0.5788 -0.4548 0.4573
C -1.5691 -1.1227 -0.4961
O -0.5009 -1.8958 -1.1102
C 0.4951 -1.1565 -0.4130
C 1.2888 -0.2980 -1.3766
F 0.5176 0.5410 -2.0636
F 2.1949 0.4347 -0.7082
F 1.9482 -1.0577 -2.2477
H 0.3633 2.7514 1.4181
H 1.3315 1.2524 1.4611
H -0.0074 1.4667 2.5827
H -0.5798 -0.8977 1.4526
H -2.0174 -0.4287 -1.2032
H -2.3204 -1.7696 -0.0517
H 1.2054 -1.7941 0.1136

Harmonic vibrations (cm^-1): 29, 78, 82, 103, 138, 194, 226, 276, 341, 396, 424, 531, 546, 584, 621, 648, 741, 830, 892, 954, 966, 982, 1044, 1057, 1093, 1110, 1168, 1177, 1198, 1215, 1243, 1275, 1328, 1345, 1383, 1404, 1425, 1474, 1490, 1532, 1777, 3046, 3080, 3083, 3091, 3124, 3149, 3169
Zero-point energy: 341.3 kJ/mol
Entropy at 298.15 K (vibrations below 60 cm^-1 counted as 60): 428.2 J/(mol K)
Rotational constants (GHz): 1.569, 1.022, 0.795